Relaxed molecules: computed positions (Å); atoms in the order of the SMILES, hydrogens last

CC(=O)N/C=C\[C@H]1C[C@H]1CF

Angles: C1–C2–O3 123°, C1–C2–N4 115°, O3–C2–N4 122°, C2–N4–C5 122°, N4–C5–C6 124°, C5–C6–C7 126°, C6–C7–C8 119°, C6–C7–C9 124°, C8–C7–C9 60°, C7–C8–C9 61°, C7–C9–C8 60°, C7–C9–C10 122°, C8–C9–C10 119°, C9–C10–F11 109°

C5=C6 Z: N4 and C7 on the same side

C1: at (-3.293, -0.583, 0.737)
C2: at (-2.652, 0.281, -0.317)
O3: at (-3.258, 1.140, -0.926)
N4: at (-1.315, 0.037, -0.523)
C5: at (-0.530, 0.862, -1.316)
C6: at (0.784, 0.700, -1.505)
C7: at (1.602, -0.422, -0.976)
C8: at (2.950, -0.120, -0.387)
C9: at (1.860, -0.648, 0.502)
C10: at (1.293, 0.240, 1.555)
F11: at (0.091, -0.306, 2.026)
H12: at (-2.763, -1.521, 0.888)
H13: at (-4.322, -0.778, 0.451)
H14: at (-3.294, -0.034, 1.677)
H15: at (-0.857, -0.620, 0.087)
H16: at (-1.085, 1.666, -1.775)
H17: at (1.279, 1.418, -2.146)
H18: at (1.547, -1.339, -1.552)
H19: at (3.196, 0.929, -0.286)
H20: at (3.784, -0.766, -0.607)
H21: at (1.958, -1.680, 0.810)
H22: at (1.073, 1.233, 1.168)
H23: at (1.956, 0.315, 2.415)

O=CC1=C[C@H]1[C@@H]1CO1

Angles: O1–C2–C3 123°, C2–C3–C4 149°, C2–C3–C5 146°, C4–C3–C5 65°, C3–C4–C5 64°, C3–C5–C4 51°, C3–C5–C6 119°, C4–C5–C6 121°, C5–C6–C7 120°, C5–C6–O8 115°, C7–C6–O8 60°, C6–C7–O8 59°, C6–O8–C7 62°

O1: at (2.211, -0.313, -1.433)
C2: at (1.212, 0.225, -1.858)
C3: at (0.174, 0.766, -0.993)
C4: at (-1.010, 1.294, -0.866)
C5: at (-0.301, 0.938, 0.414)
C6: at (-0.705, -0.273, 1.196)
C7: at (0.216, -1.401, 1.334)
O8: at (-0.893, -1.456, 0.427)
H9: at (1.034, 0.327, -2.938)
H10: at (-1.912, 1.669, -1.310)
H11: at (0.111, 1.742, 1.019)
H12: at (-1.454, -0.123, 1.967)
H13: at (0.133, -2.060, 2.188)
H14: at (1.185, -1.336, 0.855)

OB(O)/C=C/c1cccc(-c2ccco2)c1

Angles: O1–B2–O3 118°, O1–B2–C4 125°, O3–B2–C4 118°, B2–C4–C5 124°, C4–C5–C6 127°, C5–C6–C7 123°, C5–C6–C16 119°, C7–C6–C16 119°, C6–C7–C8 120°, C7–C8–C9 121°, C8–C9–C10 120°, C9–C10–C11 121°, C9–C10–C16 119°, C11–C10–C16 120°, C10–C11–C12 133°, C10–C11–O15 117°, C12–C11–O15 110°, C11–C12–C13 107°, C12–C13–C14 106°, C13–C14–O15 111°, C11–O15–C14 107°, C6–C16–C10 122°

C4=C5 E: B2 and C6 on opposite sides

O1: at (-3.594, -3.299, 1.391)
B2: at (-3.774, -2.793, 0.133)
O3: at (-4.838, -3.246, -0.585)
C4: at (-2.849, -1.737, -0.537)
C5: at (-1.747, -1.225, 0.038)
C6: at (-0.829, -0.228, -0.525)
C7: at (-1.044, 0.384, -1.767)
C8: at (-0.140, 1.316, -2.250)
C9: at (0.991, 1.657, -1.514)
C10: at (1.222, 1.060, -0.275)
C11: at (2.402, 1.397, 0.510)
C12: at (2.909, 0.925, 1.683)
C13: at (4.113, 1.655, 1.928)
C14: at (4.248, 2.513, 0.888)
O15: at (3.217, 2.371, 0.015)
C16: at (0.303, 0.125, 0.206)
H17: at (-2.838, -2.934, 1.847)
H18: at (-5.354, -3.887, -0.091)
H19: at (-3.117, -1.401, -1.532)
H20: at (-1.462, -1.564, 1.033)
H21: at (-1.918, 0.133, -2.351)
H22: at (-0.314, 1.784, -3.208)
H23: at (1.694, 2.383, -1.897)
H24: at (2.485, 0.150, 2.297)
H25: at (4.785, 1.553, 2.762)
H26: at (4.980, 3.254, 0.632)
H27: at (0.469, -0.341, 1.169)

C=C(C)CO/C=C\CCO

Angles: C1–C2–C3 123°, C1–C2–C4 120°, C3–C2–C4 116°, C2–C4–O5 113°, C4–O5–C6 115°, O5–C6–C7 121°, C6–C7–C8 124°, C7–C8–C9 113°, C8–C9–O10 113°

C6=C7 Z: O5 and C8 on the same side

C1: at (2.471, -1.627, 1.572)
C2: at (1.836, -1.219, 0.472)
C3: at (2.358, -0.145, -0.432)
C4: at (0.538, -1.858, 0.070)
O5: at (-0.496, -0.899, -0.169)
C6: at (-0.884, -0.194, 0.939)
C7: at (-1.826, 0.745, 0.856)
C8: at (-2.531, 1.111, -0.417)
C9: at (-1.746, 2.089, -1.282)
O10: at (-0.523, 1.545, -1.756)
H11: at (2.051, -2.395, 2.209)
H12: at (3.427, -1.210, 1.858)
H13: at (1.671, 0.700, -0.473)
H14: at (2.463, -0.516, -1.453)
H15: at (3.328, 0.212, -0.090)
H16: at (0.207, -2.572, 0.829)
H17: at (0.648, -2.382, -0.879)
H18: at (-0.371, -0.442, 1.859)
H19: at (-2.066, 1.274, 1.768)
H20: at (-3.498, 1.559, -0.185)
H21: at (-2.726, 0.212, -1.006)
H22: at (-1.521, 2.992, -0.709)
H23: at (-2.356, 2.378, -2.140)
H24: at (-0.455, 0.639, -1.441)

CN(C)/C=C(\O)C1CC1

Angles: C1–N2–C3 110°, C1–N2–C4 111°, C3–N2–C4 111°, N2–C4–C5 118°, C4–C5–O6 120°, C4–C5–C7 126°, O6–C5–C7 113°, C5–C7–C8 119°, C5–C7–C9 121°, C8–C7–C9 60°, C7–C8–C9 60°, C7–C9–C8 60°

C4=C5 Z: N2 and O6 on the same side

C1: at (-0.204, -1.945, -1.661)
N2: at (0.743, -0.930, -1.214)
C3: at (2.080, -1.499, -1.092)
C4: at (0.323, -0.337, 0.017)
C5: at (0.079, 0.980, 0.039)
O6: at (0.247, 1.729, -1.082)
C7: at (-0.384, 1.762, 1.197)
C8: at (-1.863, 1.980, 1.387)
C9: at (-1.099, 1.104, 2.338)
H10: at (-1.189, -1.496, -1.767)
H11: at (-0.275, -2.781, -0.952)
H12: at (0.112, -2.337, -2.626)
H13: at (2.391, -1.904, -2.054)
H14: at (2.117, -2.306, -0.347)
H15: at (2.779, -0.721, -0.795)
H16: at (0.223, -0.955, 0.904)
H17: at (0.548, 1.090, -1.750)
H18: at (0.249, 2.606, 1.438)
H19: at (-2.519, 1.493, 0.682)
H20: at (-2.187, 2.951, 1.728)
H21: at (-1.273, 0.041, 2.279)
H22: at (-0.900, 1.480, 3.329)

C#C[C@H](Br)CCS

Angles: C1–C2–C3 178°, C2–C3–Br4 109°, C2–C3–C5 112°, Br4–C3–C5 111°, C3–C5–C6 115°, C5–C6–S7 114°

C3 [C@H]: H9, Br4, C5 anticlockwise seen from C2

C1: at (-3.151, -0.538, 0.211)
C2: at (-2.022, -0.267, -0.115)
C3: at (-0.653, 0.058, -0.458)
Br4: at (-0.166, -0.888, -2.115)
C5: at (0.321, -0.285, 0.659)
C6: at (1.777, 0.025, 0.346)
S7: at (2.096, 1.752, -0.111)
H8: at (-4.148, -0.774, 0.486)
H9: at (-0.566, 1.108, -0.725)
H10: at (0.219, -1.344, 0.905)
H11: at (0.003, 0.290, 1.531)
H12: at (2.380, -0.154, 1.233)
H13: at (2.154, -0.618, -0.445)
H14: at (1.760, 1.635, -1.401)